A relaxed molecule: calculated positions (Å); atoms in no particular order

atom x y z
N1 1.880 1.380 0.474
C2 -1.724 -0.846 -0.447
H3 -2.064 -1.080 -1.454
O4 2.439 -0.802 0.721
H5 -2.545 -0.999 0.252
H6 -0.077 -2.487 0.093
H7 2.807 1.678 0.714
H8 -1.403 1.177 0.474
C9 0.219 -0.287 0.076
C10 1.609 0.046 0.452
C11 -0.405 -1.468 -0.046
H12 1.183 2.059 0.239
C13 -1.000 0.532 -0.307
H14 -0.918 1.095 -1.237

SMILES: NC(=O)C1=CCC1